Geometry of C/C=N\CCO, C4H9NO (computed, gas phase, Å, at the energy minimum):

Rotational constants (GHz): 10.549, 1.717, 1.568

15
C4H9NO
N 0.60 0.52 -0.22
H 2.04 -1.53 1.80
H 1.15 -0.36 2.76
H 2.34 0.71 0.74
H -1.72 1.65 -0.97
H 0.28 -1.43 1.65
C 1.39 0.18 0.71
H -2.47 0.15 -1.54
C 1.19 -0.85 1.78
C -0.71 -0.13 -0.33
C -1.52 0.65 -1.35
H 0.06 1.02 -2.37
H -1.23 -0.15 0.62
H -0.58 -1.15 -0.69
O -0.83 0.72 -2.59